# Calculated dissociation curves of C=CCB(C)C and Cl (hydrogen chloride), C···Cl (gas phase, molecules kept rigid in the shapes that they have in contact, zero with the same shapes far apart, machine-learned potential, ±0.4 kJ/mol)

| distance (Å) | energy (kJ/mol) |
| --- | --- |
| 3.16 | -8.0 |
| 3.36 | -16.0 |
| 3.56 | -17.8 |
| 3.76 | -16.8 |
| 3.96 | -14.7 |
| 4.26 | -11.2 |
| 4.56 | -8.3 |
| 5.06 | -4.9 |
| 5.56 | -3.0 |
| 6.56 | -1.3 |
| 7.56 | -0.6 |
| 9.56 | -0.2 |